Calculated bond dissociation enthalpies (isolated molecules, 298.15 K, from a machine-learned potential, ±0.5 kcal/mol)

[SiH3]OCc1cccs1:

| bond | radicals formed | bond dissociation enthalpy (kcal/mol) |
| --- | --- | --- |
| C-H | [SiH3]OCc1cc[c]s1 + [H] (hydrogen atom) | 117.7 |
| C-H | [SiH3]OCc1[c]ccs1 + [H] (hydrogen atom) | 115.7 |
| C-H | [SiH3]OCc1c[c]cs1 + [H] (hydrogen atom) | 115.5 |
| O-Si | [SiH3] + [O]Cc1cccs1 | 112.7 |
| C-C | [CH2]O[SiH3] + [c]1cccs1 | 104.4 |
| Si-H | [SiH2]OCc1cccs1 + [H] (hydrogen atom) | 92.2 |
| C-H | [SiH3]O[CH]c1cccs1 + [H] (hydrogen atom) | 81.8 |
| C-O | [O][SiH3] + [CH2]c1cccs1 | 80.3 |

c1ccc(C[SiH2]OCc2cccs2)cc1:

| bond | radicals formed | bond dissociation enthalpy (kcal/mol) |
| --- | --- | --- |
| O-Si | [SiH2]Cc1ccccc1 + [O]Cc1cccs1 | 117.6 |
| C-H | [c]1ccc(CO[SiH2]Cc2ccccc2)s1 + [H] (hydrogen atom) | 117.3 |
| C-H | [c]1ccsc1CO[SiH2]Cc1ccccc1 + [H] (hydrogen atom) | 115.6 |
| C-H | [c]1csc(CO[SiH2]Cc2ccccc2)c1 + [H] (hydrogen atom) | 115.4 |
| C-H | [c]1ccc(C[SiH2]OCc2cccs2)cc1 + [H] (hydrogen atom) | 112.8 |
| C-H | [c]1ccccc1C[SiH2]OCc1cccs1 + [H] (hydrogen atom) | 112.4 |
| C-H | [c]1cccc(C[SiH2]OCc2cccs2)c1 + [H] (hydrogen atom) | 112.4 |
| C-C | [CH2]O[SiH2]Cc1ccccc1 + [c]1cccs1 | 106.0 |
| C-C | [c]1ccccc1 (phenyl radical) + [CH2][SiH2]OCc1cccs1 | 102.2 |
| Si-H | c1ccc(C[SiH]OCc2cccs2)cc1 + [H] (hydrogen atom) | 94.0 |
| C-H | [CH]([SiH2]OCc1cccs1)c1ccccc1 + [H] (hydrogen atom) | 87.8 |
| C-H | [CH](O[SiH2]Cc1ccccc1)c1cccs1 + [H] (hydrogen atom) | 82.4 |
| C-O | [O][SiH2]Cc1ccccc1 + [CH2]c1cccs1 | 81.7 |
| C-Si | [CH2]c1ccccc1 (benzyl radical) + [SiH2]OCc1cccs1 | 80.0 |

c1csc(CO[SiH2]C2CC2)c1:

| bond | radicals formed | bond dissociation enthalpy (kcal/mol) |
| --- | --- | --- |
| O-Si | [O]Cc1cccs1 + [SiH2]C1CC1 | 117.5 |
| C-H | [c]1ccc(CO[SiH2]C2CC2)s1 + [H] (hydrogen atom) | 117.5 |
| C-H | [c]1ccsc1CO[SiH2]C1CC1 + [H] (hydrogen atom) | 115.7 |
| C-H | [c]1csc(CO[SiH2]C2CC2)c1 + [H] (hydrogen atom) | 115.6 |
| C-H | [CH]1CC1[SiH2]OCc1cccs1 + [H] (hydrogen atom) | 107.8 |
| C-C | [c]1cccs1 + [CH2]O[SiH2]C1CC1 | 105.6 |
| C-H | c1csc(CO[SiH2][C]2CC2)c1 + [H] (hydrogen atom) | 101.9 |
| C-Si | [SiH2]OCc1cccs1 + [CH]1CC1 | 100.1 |
| Si-H | c1csc(CO[SiH]C2CC2)c1 + [H] (hydrogen atom) | 94.6 |
| C-H | [CH](O[SiH2]C1CC1)c1cccs1 + [H] (hydrogen atom) | 83.8 |
| C-O | [CH2]c1cccs1 + [O][SiH2]C1CC1 | 81.5 |

C#CCCP(=O)(O)O:

| bond | radicals formed | bond dissociation enthalpy (kcal/mol) |
| --- | --- | --- |
| C-H | [C]#CCCP(=O)(O)O + [H] (hydrogen atom) | 133.5 |
| C-C | [C]#C + [CH2]CP(=O)(O)O | 124.7 |
| O-P | C#CCC[P](=O)O + [OH] (hydroxyl radical) | 122.0 |
| O-H | C#CCCP([O])(=O)O + [H] (hydrogen atom) | 115.5 |
| C-H | C#CC[CH]P(=O)(O)O + [H] (hydrogen atom) | 101.2 |
| C-P | C#CC[CH2] + O=[P](O)O | 93.1 |
| C-H | C#C[CH]CP(=O)(O)O + [H] (hydrogen atom) | 89.6 |
| C-C | C#C[CH2] + [CH2]P(=O)(O)O | 79.2 |

C=C(C)CP(=O)(O)O:

| bond | radicals formed | bond dissociation enthalpy (kcal/mol) |
| --- | --- | --- |
| O-P | C=C(C)C[P](=O)O + [OH] (hydroxyl radical) | 121.0 |
| O-H | C=C(C)CP([O])(=O)O + [H] (hydrogen atom) | 115.6 |
| C-H | [CH]=C(C)CP(=O)(O)O + [H] (hydrogen atom) | 112.4 |
| C-C | C=[C]CP(=O)(O)O + [CH3] (methyl radical) | 100.6 |
| C-C | C=[C]C + [CH2]P(=O)(O)O | 99.6 |
| C-H | C=C(C)[CH]P(=O)(O)O + [H] (hydrogen atom) | 89.2 |
| C-H | [CH2]C(=C)CP(=O)(O)O + [H] (hydrogen atom) | 89.1 |
| C-P | [CH2]C(=C)C + O=[P](O)O | 79.8 |

C=CCP(=O)(O)O:

| bond | radicals formed | bond dissociation enthalpy (kcal/mol) |
| --- | --- | --- |
| O-P | C=CC[P](=O)O + [OH] (hydroxyl radical) | 121.3 |
| O-H | C=CCP([O])(=O)O + [H] (hydrogen atom) | 115.2 |
| C-H | [CH]=CCP(=O)(O)O + [H] (hydrogen atom) | 112.1 |
| C-H | C=[C]CP(=O)(O)O + [H] (hydrogen atom) | 108.5 |
| C-C | [CH]=C (vinyl radical) + [CH2]P(=O)(O)O | 101.0 |
| C-H | C=C[CH]P(=O)(O)O + [H] (hydrogen atom) | 87.5 |
| C-P | [CH2]C=C (allyl radical) + O=[P](O)O | 77.8 |

CC#CCP(=O)(O)O:

| bond | radicals formed | bond dissociation enthalpy (kcal/mol) |
| --- | --- | --- |
| C-C | [CH3] (methyl radical) + [C]#CCP(=O)(O)O | 126.4 |
| C-C | [C]#CC + [CH2]P(=O)(O)O | 123.4 |
| O-P | CC#CC[P](=O)O + [OH] (hydroxyl radical) | 121.3 |
| O-H | CC#CCP([O])(=O)O + [H] (hydrogen atom) | 115.3 |
| C-H | [CH2]C#CCP(=O)(O)O + [H] (hydrogen atom) | 91.3 |
| C-H | CC#C[CH]P(=O)(O)O + [H] (hydrogen atom) | 89.3 |
| C-P | [CH2]C#CC + O=[P](O)O | 79.6 |

CC(=O)CCP(=O)(O)O:

| bond | radicals formed | bond dissociation enthalpy (kcal/mol) |
| --- | --- | --- |
| O-P | CC(=O)CC[P](=O)O + [OH] (hydroxyl radical) | 122.7 |
| O-H | CC(=O)CCP([O])(=O)O + [H] (hydrogen atom) | 115.5 |
| C-H | CC(=O)C[CH]P(=O)(O)O + [H] (hydrogen atom) | 99.7 |
| C-H | [CH2]C(=O)CCP(=O)(O)O + [H] (hydrogen atom) | 96.6 |
| C-P | [CH2]CC(C)=O + O=[P](O)O | 95.8 |
| C-H | CC(=O)[CH]CP(=O)(O)O + [H] (hydrogen atom) | 91.8 |
| C-C | [CH2]C(C)=O + [CH2]P(=O)(O)O | 88.2 |
| C-C | [CH3] (methyl radical) + O=[C]CCP(=O)(O)O | 88.1 |
| C-C | C[C]=O (acetyl radical) + [CH2]CP(=O)(O)O | 86.9 |